**Bonds broken and formed (computed, isolated molecules, 298.15 K, bond dissociation enthalpies in kcal/mol, from a machine-learned potential, ±0.5 kcal/mol)**

C#CCC1C=C([Si](C)(C)C)C1 + CCl (chloromethane) -> CCC1C=C([Si](C)(C)C)C1 + C#CCl (chloroacetylene)
Broken: C-C in C#CCC1C=C([Si](C)(C)C)C1 124.8, C-Cl in CCl (chloromethane) 83.6
Formed: C-C in CCC1C=C([Si](C)(C)C)C1 89.0, C-Cl in C#CCl (chloroacetylene) 109.6
ΔH = 208.4 - 198.6 = 9.8 kcal/mol

C=C(O)CCF + F (hydrogen fluoride) -> C=C(O)CC(F)F + [H][H] (hydrogen)
Broken: C-H in C=C(O)CCF 100.0, F-H in F (hydrogen fluoride) 136.3
Formed: C-F in C=C(O)CC(F)F 121.7, H-H in [H][H] (hydrogen) 104.1
ΔH = 236.3 - 225.8 = 10.5 kcal/mol